Calculated proton affinity by substituent (gas phase, 298.15 K, ±0.5 kcal/mol)

| substituent | molecule | product | proton affinity (kcal/mol) |
| --- | --- | --- | --- |
| 4-chlorophenyl | OOCCc1ccc(Cl)cc1 | O[OH+]CCc1ccc(Cl)cc1 | 185.7 |
| mercapto | OOCCS | O[OH+]CCS | 185.5 |
| chloromethyl | OOCCCCl | O[OH+]CCCCl | 186.6 |
| phenyl | OOCCc1ccccc1 | O[OH+]CCc1ccccc1 | 189.2 |
| tert-butyl | CC(C)(C)CCOO | CC(C)(C)CC[OH+]O | 186.2 |
| methyl | CCCOO | CCC[OH+]O | 180.7 |
| 4-aminophenyl | Nc1ccc(CCOO)cc1 | Nc1ccc(CC[OH+]O)cc1 | 194.0 |
| trifluoromethoxy | OOCCOC(F)(F)F | O[OH+]CCOC(F)(F)F | 175.8 |
| fluoro | OOCCF | O[OH+]CCF | 175.4 |
| trimethylsilyl | C[Si](C)(C)CCOO | C[Si](C)(C)CC[OH+]O | 187.7 |
| vinyl | C=CCCOO | C=CCC[OH+]O | 186.5 |
| 4-methoxyphenyl | COc1ccc(CCOO)cc1 | COc1ccc(CC[OH+]O)cc1 | 192.0 |
| 4-methylphenyl | Cc1ccc(CCOO)cc1 | Cc1ccc(CC[OH+]O)cc1 | 191.2 |
| fluoromethyl | OOCCCF | O[OH+]CCCF | 186.3 |
| 4-nitrophenyl | O=[N+]([O-])c1ccc(CCOO)cc1 | O=[N+]([O-])c1ccc(CC[OH+]O)cc1 | 179.4 |
| benzyl | OOCCCc1ccccc1 | O[OH+]CCCc1ccccc1 | 193.6 |
| cyclopropyl | OOCCC1CC1 | O[OH+]CCC1CC1 | 189.2 |
| isopropyl | CC(C)CCOO | CC(C)CC[OH+]O | 184.7 |
| 4-(trifluoromethyl)phenyl | OOCCc1ccc(C(F)(F)F)cc1 | O[OH+]CCc1ccc(C(F)(F)F)cc1 | 182.7 |
| trifluoromethyl | OOCCC(F)(F)F | O[OH+]CCC(F)(F)F | 175.0 |